# Geometry, calculated (isolated molecules, Å, at the energy minimum)

25
C10H12N2O
H -0.666 4.274 -0.211
H -0.559 -2.306 2.108
H -0.341 3.944 -1.931
H -2.869 0.499 -0.785
H 0.798 -3.949 0.046
N 3.489 -1.825 0.333
C 0.273 1.692 -0.429
C -1.166 -0.676 -0.198
C 0.911 0.509 -0.053
C 0.208 -0.679 0.068
C -1.092 1.681 -0.689
C 0.522 -2.231 2.011
H 0.572 -2.953 -1.228
C 0.860 -1.969 0.541
C 2.336 -1.861 0.424
C -1.809 0.487 -0.573
H 0.884 -1.416 2.634
H 0.978 -3.161 2.348
O -1.814 2.769 -1.061
H -1.723 -1.598 -0.118
H 0.853 2.597 -0.518
H -1.856 4.736 -1.447
N 0.353 -3.089 -0.249
H 1.975 0.532 0.140
C -1.116 3.995 -1.165
SMILES: COc1ccc([C@@](C)(N)C#N)cc1

35
C14H18N2O
C -1.048 -1.093 -0.445
C 0.429 1.927 0.615
H -1.290 -4.222 2.199
H 0.899 1.597 -3.403
H 0.359 0.068 -3.588
H -0.381 4.329 2.413
C 0.097 -3.113 0.190
H -1.779 -4.965 0.656
H 0.364 0.956 1.110
H 1.947 2.535 2.188
C -1.206 1.313 -1.875
C 1.258 -1.387 -1.026
H -1.958 -0.507 -0.454
H -0.690 -5.836 1.758
H 1.980 1.373 -0.760
C -0.200 3.288 2.156
H 2.155 -1.021 -1.504
H -1.000 3.510 0.130
N -2.258 1.748 -2.082
C -0.869 2.731 0.881
C 0.166 0.779 -1.680
C 1.167 2.924 1.537
C -0.965 -4.859 1.375
H 0.988 2.729 -1.292
H 1.567 3.757 0.956
C 1.259 -2.626 -0.415
H -1.974 -2.696 0.630
C 0.957 1.756 -0.791
O 0.198 -4.342 0.757
H 2.147 -3.241 -0.397
C 0.099 -0.602 -1.048
C -1.061 -2.344 0.175
H -1.802 2.183 0.981
N 0.864 0.686 -2.964
H -0.418 2.663 3.020
SMILES: COc1ccc([C@@](N)(C#N)CC2CCC2)cc1

30
C11H15N3O
H 0.279 -4.145 -1.945
N -2.973 -0.230 -1.772
H -1.189 1.666 -0.671
C -0.215 -2.327 -2.747
C 0.257 -1.410 -1.627
H 0.563 -2.342 -3.517
H -1.329 -3.013 -0.363
C 1.219 0.685 2.170
H 1.889 0.433 2.979
H 1.852 4.834 3.277
H -0.176 3.412 0.701
C 1.281 4.291 2.531
N -1.062 -2.254 0.256
C 0.936 2.032 1.931
H -1.812 -2.070 0.909
H 1.603 4.595 1.534
N -0.556 -3.664 -2.253
C -0.787 -1.066 -0.543
C -0.507 1.380 0.119
C -0.232 0.039 0.348
C -2.012 -0.576 -1.227
H -1.110 -1.905 -3.205
H 0.599 -0.473 -2.070
C 0.069 2.381 0.902
C 0.641 -0.297 1.387
H -0.956 -4.219 -2.996
O 1.547 2.920 2.758
H 0.851 -1.339 1.581
H 0.220 4.513 2.653
H 1.107 -1.851 -1.102
SMILES: COc1ccc([C@@](N)(C#N)CCN)cc1

29
C11H14N2O2
H -0.873 1.576 -1.369
C -2.131 -2.197 -0.273
H -2.867 0.290 -0.575
H 2.820 0.630 0.379
N -2.788 -3.029 0.190
O 2.137 1.132 2.971
C -1.308 -1.144 -0.919
H -2.968 -0.507 -2.142
H -1.233 -2.128 -2.704
C -0.759 -0.358 1.421
C 0.956 -0.215 -0.245
H 0.057 -2.424 -1.750
O -0.967 0.828 -3.303
H -0.236 0.387 3.368
H 4.042 0.623 2.325
C 1.822 0.360 0.687
H 3.481 2.245 1.846
H -1.758 -0.648 1.722
H 1.302 -0.365 -1.257
H 3.896 1.910 3.541
C -1.589 1.140 -2.071
C -2.278 -0.053 -1.427
C 0.085 0.216 2.351
C 1.384 0.579 1.988
H -0.438 0.037 -3.147
N -0.576 -1.698 -2.063
C -0.335 -0.581 0.107
H -2.340 1.897 -2.288
C 3.464 1.494 2.637
SMILES: COc1ccc([C@@](N)(C#N)CCO)cc1

25
C10H11ClN2O
C 0.507 0.205 0.447
H 2.227 2.080 1.290
N 0.027 1.045 3.779
C -0.865 0.025 0.559
H 1.105 -1.850 2.080
C 1.077 0.265 -0.829
C 1.931 -1.167 1.905
H -3.655 0.530 -2.387
O -1.781 -0.117 -3.001
C 0.625 0.680 2.858
H -1.329 -0.013 1.535
C -1.671 -0.091 -0.573
H -3.419 -1.236 -2.394
C -1.093 -0.025 -1.836
H 0.717 0.207 -2.948
H 2.498 -1.470 1.030
Cl 3.018 -1.267 3.314
H 2.143 0.411 -0.926
H 3.158 1.123 2.238
C 1.410 0.254 1.672
N 2.545 1.130 1.432
C 0.287 0.154 -1.958
H -3.545 -0.348 -3.928
H -2.735 -0.222 -0.449
C -3.181 -0.304 -2.907
SMILES: COc1ccc([C@@](N)(C#N)CCl)cc1

33
C12H17N3O
C -0.188 1.786 -1.724
H -2.147 4.443 0.561
C 1.251 -1.073 0.173
H -2.077 3.252 -0.736
H -0.919 -0.489 -2.353
H 1.229 -5.131 0.746
C -0.167 -2.405 -1.800
C 1.376 -2.455 0.051
C -1.028 2.965 2.420
H 2.029 -2.986 0.725
H -0.452 0.816 1.496
C -0.281 -1.032 -1.669
C 0.256 1.148 -0.461
C 1.551 -5.218 -0.294
C -0.813 1.371 0.630
H 1.281 2.716 0.266
H -1.758 0.916 0.310
N 1.486 1.751 0.030
O 0.715 -4.465 -1.151
C -2.129 3.377 0.342
N -0.965 2.775 0.980
H -0.127 2.569 2.884
H 1.459 -6.249 -0.616
N -0.514 2.304 -2.707
H 1.811 -0.550 0.935
H 2.200 1.738 -0.687
H 2.591 -4.900 -0.380
H -3.067 2.932 0.705
H -0.707 -2.940 -2.568
H -1.902 2.473 2.871
H -1.088 4.030 2.640
C 0.664 -3.125 -0.940
C 0.429 -0.347 -0.680
SMILES: COc1ccc([C@@](N)(C#N)CN(C)C)cc1